Calculated vibrations (isolated molecules, harmonic)

C[C@H]1CC[C@H](c2ccccc2)C[C@@H]1C1CC1, C16H22:

Harmonic vibrations (cm^-1): 27, 59, 64, 91, 117, 156, 190, 230, 250, 261, 266, 306, 320, 355, 410, 436, 444, 469, 495, 522, 559, 628, 644, 711, 767, 774, 792, 827, 830, 835, 857, 888, 906, 920, 934, 940, 956, 986, 987, 1000, 1003, 1019, 1041, 1051, 1051, 1070, 1075, 1081, 1097, 1125, 1137, 1145, 1155, 1170, 1178, 1200, 1202, 1204, 1224, 1230, 1257, 1278, 1291, 1296, 1319, 1334, 1339, 1348, 1362, 1374, 1381, 1394, 1405, 1411, 1429, 1473, 1484, 1487, 1490, 1498, 1503, 1507, 1518, 1533, 1631, 1653, 2968, 2986, 3000, 3007, 3012, 3025, 3028, 3062, 3069, 3076, 3096, 3125, 3134, 3138, 3144, 3167, 3172, 3184, 3192, 3206, 3223, 3236
Zero-point energy: 214.3 kcal/mol
Entropy at 298.15 K (vibrations below 60 cm^-1 counted as 60): 505.2 J/(mol K)
Rotational constants (GHz): 1.039, 0.272, 0.238

N#C[C@](O)(CS)C(F)(F)F, C4H4F3NOS:

Harmonic vibrations (cm^-1): 70, 92, 128, 137, 177, 238, 256, 283, 315, 346, 390, 419, 450, 555, 570, 608, 690, 744, 763, 815, 995, 1002, 1088, 1147, 1237, 1247, 1290, 1303, 1332, 1389, 1465, 2295, 2718, 3091, 3154, 3814
Zero-point energy: 52.3 kcal/mol
Entropy at 298.15 K (vibrations below 60 cm^-1 counted as 60): 420.8 J/(mol K)
Rotational constants (GHz): 1.707, 0.854, 0.738

C[C@H]([C@H]1CCSc2nc(CN)nnc21)[C@@H]1C[C@@]2(Cl)CCC[C@H]2CN1, C17H26ClN5S:

Harmonic vibrations (cm^-1): 14, 23, 32, 35, 64, 73, 89, 102, 134, 142, 156, 160, 187, 198, 218, 225, 263, 272, 295, 302, 321, 331, 344, 374, 381, 399, 412, 424, 433, 445, 467, 492, 528, 545, 600, 621, 649, 658, 692, 706, 712, 725, 766, 774, 790, 815, 822, 844, 869, 888, 903, 908, 910, 918, 938, 950, 973, 980, 999, 1010, 1011, 1053, 1062, 1076, 1080, 1088, 1092, 1112, 1116, 1124, 1147, 1157, 1165, 1172, 1182, 1188, 1195, 1211, 1230, 1246, 1254, 1263, 1272, 1277, 1288, 1293, 1312, 1321, 1328, 1331, 1338, 1344, 1348, 1364, 1365, 1372, 1378, 1379, 1393, 1394, 1406, 1415, 1423, 1428, 1481, 1485, 1486, 1488, 1490, 1492, 1495, 1504, 1510, 1517, 1518, 1536, 1552, 1668, 2908, 2931, 3003, 3037, 3042, 3053, 3053, 3054, 3058, 3064, 3073, 3076, 3084, 3090, 3091, 3104, 3109, 3113, 3114, 3115, 3127, 3133, 3133, 3497, 3544, 3583
Zero-point energy: 268.3 kcal/mol
Entropy at 298.15 K (vibrations below 60 cm^-1 counted as 60): 661.6 J/(mol K)
Rotational constants (GHz): 0.492, 0.086, 0.078

C[C@H]([C@H]1C[C@]2(Cl)CCC[C@H]2CN1)[C@H]1CCSc2nc(CN)nnc21, C17H26ClN5S:

Harmonic vibrations (cm^-1): 21, 30, 41, 48, 60, 82, 94, 117, 139, 153, 158, 179, 193, 204, 220, 235, 254, 289, 296, 306, 315, 328, 342, 368, 385, 401, 422, 431, 447, 457, 470, 485, 533, 556, 586, 600, 643, 652, 673, 686, 702, 706, 773, 788, 796, 812, 822, 832, 860, 891, 910, 912, 919, 924, 944, 949, 960, 975, 1004, 1018, 1023, 1042, 1053, 1066, 1078, 1096, 1104, 1115, 1120, 1127, 1153, 1159, 1161, 1162, 1173, 1183, 1198, 1216, 1226, 1238, 1250, 1262, 1266, 1278, 1298, 1314, 1322, 1327, 1334, 1337, 1343, 1352, 1354, 1358, 1364, 1381, 1383, 1387, 1393, 1396, 1399, 1415, 1418, 1430, 1473, 1477, 1485, 1488, 1488, 1494, 1502, 1504, 1508, 1515, 1517, 1539, 1560, 1670, 2987, 2996, 3016, 3026, 3028, 3032, 3036, 3042, 3043, 3058, 3062, 3074, 3076, 3083, 3090, 3093, 3104, 3106, 3115, 3124, 3128, 3131, 3149, 3495, 3511, 3580
Zero-point energy: 268.6 kcal/mol
Entropy at 298.15 K (vibrations below 60 cm^-1 counted as 60): 654.7 J/(mol K)
Rotational constants (GHz): 0.325, 0.136, 0.122